## Conformers of NCc1cncc(NC2CCCCC2)n1 (computed, isolated molecules, atoms numbered as in the SMILES, hydrogens last, from a machine-learned potential, ±0.4 kJ/mol)

conformer: shape | relative energy (kJ/mol)
1: H16-N1-C2-C3 -54°; N1-C2-C3-C4 -124°; C6-C7-N8-C9 167°; C7-N8-C9-C10 -71°; N8 on C9 equatorial | 0.00
2: H16-N1-C2-C3 -62°; N1-C2-C3-C4 118°; C6-C7-N8-C9 19°; C7-N8-C9-C10 -171°; N8 on C9 equatorial | 2.31
3: H16-N1-C2-C3 -61°; N1-C2-C3-C4 122°; C6-C7-N8-C9 -20°; C7-N8-C9-C10 -66°; N8 on C9 equatorial | 2.48
4: H16-N1-C2-C3 53°; N1-C2-C3-C4 129°; C6-C7-N8-C9 -22°; C7-N8-C9-C10 -65°; N8 on C9 equatorial | 5.60